Computed reaction enthalpies from bond strengths (isolated molecules, 298.15 K, bond dissociation enthalpies in kJ/mol, machine-learned potential, ±2 kJ/mol):

CC(C)C(C)Cl + hydrogen chloride, Cl → chlorine, ClCl + CCC(C)C
Broken: Cl-C in CC(C)C(C)Cl 358, Cl-H in hydrogen chloride, Cl 431
Formed: Cl-Cl in chlorine, ClCl 242, C-H in CCC(C)C 413
ΔH = 789 - 655 = 134 kJ/mol

CC(=O)C1CCN(CO)CC1 + chloromethane, CCl → methane, C + CC(=O)C1CCN(CO)CC1Cl
Broken: H-C in CC(=O)C1CCN(CO)CC1 422, C-Cl in chloromethane, CCl 350
Formed: H-C in methane, C 438, C-Cl in CC(=O)C1CCN(CO)CC1Cl 365
ΔH = 772 - 803 = -31 kJ/mol

NCc1ccccc1C=O + chlorine, ClCl → hydrogen chloride, Cl + NCc1ccc(Cl)cc1C=O
Broken: H-C in NCc1ccccc1C=O 474, Cl-Cl in chlorine, ClCl 242
Formed: H-Cl in hydrogen chloride, Cl 431, C-Cl in NCc1ccc(Cl)cc1C=O 405
ΔH = 716 - 836 = -120 kJ/mol